Bond strengths, calculated (isolated molecules, 298.15 K, machine-learned potential, ±0.5 kcal/mol)

OCCCO:

| bond | radicals formed | bond dissociation enthalpy (kcal/mol) |
| --- | --- | --- |
| C-C | [CH2]O + [CH2]CO | 88.2 |
| C-H | O[CH]CCO + [H] (hydrogen atom) | 93.5 |
| C-O | [OH] (hydroxyl radical) + [CH2]CCO | 95.9 |
| C-H | OC[CH]CO + [H] (hydrogen atom) | 101.0 |
| O-H | [O]CCCO + [H] (hydrogen atom) | 105.7 |

CC(O)=CCc1ccccc1:

| bond | radicals formed | bond dissociation enthalpy (kcal/mol) |
| --- | --- | --- |
| C-H | CC(O)=C[CH]c1ccccc1 + [H] (hydrogen atom) | 80.1 |
| O-H | CC([O])=CCc1ccccc1 + [H] (hydrogen atom) | 81.5 |
| C-C | [CH2]C=C(C)O + [c]1ccccc1 (phenyl radical) | 86.7 |
| C-H | [CH2]C(O)=CCc1ccccc1 + [H] (hydrogen atom) | 89.3 |
| C-C | [CH]=C(C)O + [CH2]c1ccccc1 (benzyl radical) | 90.4 |
| C-C | [CH3] (methyl radical) + O[C]=CCc1ccccc1 | 103.2 |
| C-O | C[C]=CCc1ccccc1 + [OH] (hydroxyl radical) | 109.8 |
| C-H | CC(O)=[C]Cc1ccccc1 + [H] (hydrogen atom) | 111.0 |
| C-H | CC(O)=CCc1c[c]ccc1 + [H] (hydrogen atom) | 112.5 |
| C-H | CC(O)=CCc1[c]cccc1 + [H] (hydrogen atom) | 112.6 |
| C-H | CC(O)=CCc1cc[c]cc1 + [H] (hydrogen atom) | 113.0 |

CC#CCN(C=O)CCC(C)=O:

| bond | radicals formed | bond dissociation enthalpy (kcal/mol) |
| --- | --- | --- |
| C-C | [CH2]N(C=O)CC#CC + [CH2]C(C)=O | 79.9 |
| C-N | [CH2]C#CC + CC(=O)CC[N]C=O | 81.9 |
| C-H | CC#C[CH]N(C=O)CCC(C)=O + [H] (hydrogen atom) | 82.2 |
| C-C | CC#CCN(C=O)CC[C]=O + [CH3] (methyl radical) | 85.6 |
| C-C | [CH2]CN(C=O)CC#CC + C[C]=O (acetyl radical) | 85.8 |
| C-H | [CH2]C#CCN(C=O)CCC(C)=O + [H] (hydrogen atom) | 91.2 |
| C-H | CC#CCN(C=O)C[CH]C(C)=O + [H] (hydrogen atom) | 94.1 |
| C-H | CC#CCN([CH]CC(C)=O)C=O + [H] (hydrogen atom) | 94.6 |
| C-H | CC#CCN([C]=O)CCC(C)=O + [H] (hydrogen atom) | 94.6 |
| C-N | CC#CC[N]CCC(C)=O + [CH]=O (formyl radical) | 95.4 |
| C-N | CC#CC[N]C=O + [CH2]CC(C)=O | 96.3 |
| C-H | [CH2]C(=O)CCN(C=O)CC#CC + [H] (hydrogen atom) | 96.4 |
| C-C | [C]#CC + [CH2]N(C=O)CCC(C)=O | 116.4 |
| C-C | [CH3] (methyl radical) + [C]#CCN(C=O)CCC(C)=O | 125.9 |